Calculated electron affinities of radicals (isolated molecules, 298.15 K, machine-learned potential, ±0.5 kcal/mol)

| radical | anion | electron affinity (kcal/mol) |
| --- | --- | --- |
| COC(=O)c1cccc(C(=O)OCC[NH])c1 | COC(=O)c1cccc(C(=O)OCC[NH-])c1 | 26.6 |
| C[N]c1cnc(C(C)(C)C)o1 | C[N-]c1cnc(C(C)(C)C)o1 | 34.0 |
| CC(=O)c1ccc2ccc(C[NH])nc2c1 | CC(=O)c1ccc2ccc(C[NH-])nc2c1 | 35.3 |
| CS(=O)(=O)CNC(=O)[C](N)F | CS(=O)(=O)CNC(=O)[C-](N)F | 39.9 |
| CS(=O)(=O)[CH]NC(=O)C(N)F | CS(=O)(=O)[CH-]NC(=O)C(N)F | 49.8 |
| [CH2]C(=O)c1ccc2ccc(CN)nc2c1 | [CH2-]C(=O)c1ccc2ccc(CN)nc2c1 | 51.7 |
| [CH2]S(=O)(=O)CNC(=O)C(N)F | [CH2-]S(=O)(=O)CNC(=O)C(N)F | 63.0 |
| CS(=O)(=O)C[N]C(=O)C(N)F | CS(=O)(=O)C[N-]C(=O)C(N)F | 89.0 |